Acidities, computed (gas phase, 298.15 K, ±0.5 kcal/mol):

Cc1cc(CCO)on1:

| ion formed | atom | deprotonation enthalpy (kcal/mol) |
| --- | --- | --- |
| Cc1cc(CC[O-])on1 | O | 366.0 |

CCCC(N)CC=O:

| ion formed | atom | deprotonation enthalpy (kcal/mol) |
| --- | --- | --- |
| CCCC(N)[CH-]C=O | C | 358.7 |
| CCCC([NH-])CC=O | N | 382.8 |

CC(C)OC(=O)CCN:

| ion formed | atom | deprotonation enthalpy (kcal/mol) |
| --- | --- | --- |
| CC(C)OC(=O)[CH-]CN | C | 367.7 |
| CC(C)OC(=O)CC[NH-] | N | 391.6 |